Bonds broken and formed (computed, isolated molecules, 298.15 K, bond dissociation enthalpies in kJ/mol, ±2 kJ/mol)

OCc1ccc(F)nc1 + hydrogen chloride (Cl) → OCCl + 2-fluoropyridine (Fc1ccccn1): ΔH 26 kJ/mol
  broken: C-C in OCc1ccc(F)nc1 423, Cl-H in hydrogen chloride (Cl) 431
  formed: C-Cl in OCCl 348, C-H in 2-fluoropyridine (Fc1ccccn1) 480

OCc1ccc(O)cn1 + ammonia (N) → NCO + 3-hydroxypyridine (Oc1cccnc1): ΔH 38 kJ/mol
  broken: C-C in OCc1ccc(O)cn1 412, N-H in ammonia (N) 449
  formed: C-N in NCO 369, C-H in 3-hydroxypyridine (Oc1cccnc1) 454